**Isomers (calculated, gas phase, 298.15 K, ±0.3 kcal/mol)**

**C14H18O2**

isomer                        ΔH relative to the lowest isomer listed (kcal/mol)
CC(C)(C)/C=C/C(=O)COc1ccccc1  0.0
CC(C)(C)/C=C\C(=O)COc1ccccc1  5.3

**C6H9NO**

isomer             ΔH relative to the lowest isomer listed (kcal/mol)
C=C/C=C(\N)C(C)=O  0.0
C#CCNC(=O)CC       16.0